Calculated geometry and vibrations (gas phase, Å, at the energy minimum)

O[C@@H]([SiH3])[C@@H](O)C[C@H]1CO1, C5H12O3Si:

Harmonic vibrations (cm^-1): 35, 72, 110, 134, 153, 202, 269, 307, 339, 376, 430, 463, 483, 552, 584, 645, 651, 775, 799, 850, 892, 937, 954, 961, 967, 997, 1050, 1072, 1091, 1111, 1142, 1166, 1177, 1194, 1254, 1273, 1305, 1336, 1352, 1392, 1401, 1447, 1449, 1474, 1540, 2240, 2252, 2281, 2972, 3000, 3036, 3085, 3125, 3140, 3219, 3740, 3773
Zero-point energy: 105.8 kcal/mol
Entropy at 298.15 K (vibrations below 60 cm^-1 counted as 60): 425.2 J/(mol K)
Rotational constants (GHz): 2.455, 0.768, 0.648

21
C5H12O3Si
C -0.94 2.36 -1.18
H -2.15 2.19 0.61
C -1.48 1.64 -0.03
H 2.94 -2.19 1.80
H -0.08 0.87 1.36
O -2.02 1.44 -1.35
O -1.01 -1.13 -1.19
H -0.00 2.05 -1.62
C -0.08 -0.46 -0.34
C 0.68 -1.57 0.37
Si 2.17 -1.01 1.38
H -1.53 -0.11 1.17
H 3.02 -0.13 0.54
H 0.50 -2.62 -1.24
H -0.04 -2.09 1.02
H 1.74 -0.25 2.57
H -1.53 -0.44 -1.62
H 0.64 0.09 -0.96
H -1.21 3.40 -1.33
O 1.20 -2.49 -0.59
C -0.79 0.47 0.62

O[C@H](Cc1ccc(C(F)(F)F)cc1)[C@@H](O)[SiH3], C10H13F3O2Si:

Harmonic vibrations (cm^-1): 5, 31, 42, 47, 86, 123, 123, 149, 176, 218, 248, 257, 317, 341, 347, 378, 389, 409, 422, 436, 467, 516, 548, 585, 605, 624, 643, 646, 708, 748, 779, 785, 838, 859, 861, 887, 933, 945, 959, 969, 980, 995, 1038, 1053, 1076, 1091, 1101, 1129, 1180, 1192, 1205, 1207, 1218, 1236, 1248, 1304, 1333, 1338, 1350, 1359, 1384, 1399, 1428, 1448, 1486, 1559, 1628, 1668, 2240, 2266, 2276, 2985, 3004, 3048, 3109, 3177, 3183, 3209, 3212, 3786, 3805
Zero-point energy: 134.9 kcal/mol
Entropy at 298.15 K (vibrations below 60 cm^-1 counted as 60): 542.7 J/(mol K)
Rotational constants (GHz): 1.402, 0.164, 0.158

29
C10H13F3O2Si
H -2.96 -3.12 0.86
C 1.20 4.54 0.60
H 0.07 -0.09 -1.95
H -1.45 0.82 1.43
F 1.92 4.84 1.69
F 0.08 5.28 0.66
F 1.91 4.97 -0.45
H 2.30 0.18 -0.52
H -1.77 -0.99 -0.72
C 0.90 3.08 0.52
C 0.39 0.33 0.45
H 2.75 2.61 -0.47
C -1.00 -2.95 -1.06
C 0.09 -1.14 0.36
H -2.19 -5.21 -0.04
H -0.81 -3.99 1.51
C -0.79 -1.46 -0.85
O 0.24 -3.60 -1.34
C -0.53 1.21 1.02
H -1.68 -3.05 -1.91
H 1.01 -1.71 0.27
Si -1.78 -3.87 0.40
O -0.20 -1.00 -2.06
H -0.42 -1.46 1.26
H 0.63 -3.11 -2.07
C -0.28 2.58 1.06
H -1.00 3.25 1.50
C 1.83 2.22 -0.05
C 1.57 0.85 -0.08

O[C@@H]([SiH3])[C@@H](O)Cc1ccccc1, C9H14O2Si:

Harmonic vibrations (cm^-1): 33, 49, 74, 80, 119, 157, 238, 260, 287, 313, 333, 361, 412, 422, 456, 469, 540, 577, 629, 632, 649, 714, 767, 794, 833, 863, 873, 933, 938, 959, 967, 990, 1008, 1016, 1019, 1040, 1051, 1084, 1101, 1116, 1164, 1175, 1200, 1225, 1235, 1253, 1305, 1334, 1345, 1363, 1387, 1390, 1429, 1480, 1489, 1533, 1632, 1654, 2246, 2252, 2280, 2976, 3007, 3043, 3096, 3169, 3177, 3188, 3197, 3209, 3783, 3815
Zero-point energy: 131.8 kcal/mol
Entropy at 298.15 K (vibrations below 60 cm^-1 counted as 60): 471.6 J/(mol K)
Rotational constants (GHz): 1.870, 0.381, 0.347

26
C9H14O2Si
C -0.76 0.25 -3.25
H -1.93 1.90 0.04
H -0.43 -0.21 -4.17
H 0.25 1.46 1.01
C 0.18 -0.68 1.05
O -1.20 -0.77 1.42
C -0.38 0.77 -0.91
C -1.60 1.44 -0.88
C 0.03 0.18 -2.11
Si 2.82 -0.89 2.17
H 0.98 -0.34 -2.15
H 3.16 -1.89 1.14
O 0.57 -2.02 3.01
C 0.46 0.64 0.33
H 1.52 0.68 0.06
H 0.66 0.05 2.98
H -3.35 2.03 -1.98
H -0.39 -2.08 2.95
C -2.40 1.51 -2.02
C 0.94 -0.81 2.36
C -1.98 0.92 -3.21
H 3.41 -1.27 3.47
H 0.44 -1.52 0.40
H -1.73 -0.76 0.62
H -2.60 0.98 -4.09
H 3.35 0.42 1.76

OC[C@@H](O)[C@@H](O)CC1CCC1, C8H16O3:

Harmonic vibrations (cm^-1): 44, 63, 85, 119, 125, 165, 190, 258, 265, 314, 316, 371, 409, 467, 474, 528, 533, 629, 704, 776, 793, 856, 873, 908, 938, 946, 971, 986, 1028, 1055, 1079, 1086, 1112, 1134, 1140, 1170, 1202, 1215, 1232, 1256, 1261, 1265, 1268, 1272, 1280, 1295, 1313, 1338, 1370, 1393, 1406, 1414, 1458, 1472, 1476, 1483, 1490, 1517, 1522, 2993, 3012, 3017, 3037, 3044, 3049, 3065, 3068, 3080, 3093, 3112, 3113, 3131, 3795, 3800, 3869
Zero-point energy: 150.7 kcal/mol
Entropy at 298.15 K (vibrations below 60 cm^-1 counted as 60): 456.5 J/(mol K)
Rotational constants (GHz): 2.580, 0.464, 0.437

27
C8H16O3
C 0.98 1.97 0.08
H 1.93 1.61 -0.34
O 1.23 2.81 1.20
C 0.23 2.74 -0.99
H -0.38 -2.67 -1.65
H -0.69 1.93 1.88
H 0.50 4.53 -1.76
H -0.76 3.01 -0.62
H 0.29 -2.33 2.01
C -0.74 -1.50 0.16
H -1.26 -4.00 0.97
H 0.65 -0.45 -1.07
C -0.21 -0.22 -0.44
C -0.47 -3.63 0.32
H 1.50 3.66 0.84
H 0.13 2.14 -1.89
H -0.98 0.24 -1.08
C 0.20 0.78 0.62
H -2.06 -2.85 -1.10
O -0.97 1.22 1.29
H -1.61 -1.29 0.79
O 1.02 3.91 -1.24
H 0.86 0.28 1.34
C 0.25 -2.41 0.93
H 1.26 -2.31 0.53
H 0.14 -4.47 -0.00
C -1.04 -2.70 -0.77

OC[C@@H](O)[C@H](O)CC1CCC1, C8H16O3:

Harmonic vibrations (cm^-1): 43, 60, 89, 111, 148, 176, 240, 255, 296, 306, 315, 390, 422, 449, 493, 603, 644, 684, 768, 784, 798, 856, 879, 914, 924, 938, 957, 979, 989, 1017, 1058, 1086, 1098, 1136, 1140, 1157, 1201, 1216, 1220, 1253, 1257, 1263, 1270, 1277, 1291, 1310, 1340, 1360, 1382, 1394, 1402, 1415, 1427, 1471, 1480, 1483, 1491, 1504, 1517, 2994, 3021, 3030, 3038, 3049, 3051, 3064, 3065, 3071, 3108, 3109, 3122, 3137, 3733, 3756, 3824
Zero-point energy: 151.0 kcal/mol
Entropy at 298.15 K (vibrations below 60 cm^-1 counted as 60): 449.7 J/(mol K)
Rotational constants (GHz): 2.783, 0.491, 0.465

27
C8H16O3
H -0.71 -1.26 -0.38
C -2.21 2.06 1.73
H -3.22 2.04 2.15
C 1.40 -0.93 -0.17
H 3.72 -1.45 -1.39
C -0.02 -0.81 0.34
H 1.14 -3.00 -0.81
H 2.51 -2.86 0.30
C 1.73 -0.56 -1.64
H -0.11 -1.38 1.27
H -0.65 2.24 -0.40
H 2.76 -2.34 -2.59
C 2.71 -1.75 -1.67
H 2.09 -0.41 0.50
O -0.35 1.35 -0.59
O -2.11 3.09 0.75
C -0.45 0.62 0.62
H -2.33 0.59 -0.71
H 0.22 1.05 1.38
H 2.11 0.44 -1.84
O -2.80 0.40 0.11
H -1.51 2.31 2.52
H -2.02 -0.05 1.94
C 1.95 -2.35 -0.47
C -1.88 0.70 1.15
H 0.86 -0.74 -2.27
H -2.85 2.97 0.15

OC[C@@H](O)[C@@H](O)CCF, C5H11FO3:

Harmonic vibrations (cm^-1): 53, 65, 125, 167, 186, 246, 264, 302, 367, 392, 426, 473, 504, 544, 663, 786, 805, 855, 923, 974, 994, 1030, 1069, 1099, 1108, 1124, 1174, 1212, 1234, 1251, 1282, 1324, 1338, 1377, 1384, 1403, 1431, 1435, 1452, 1463, 1469, 1519, 1523, 3038, 3040, 3051, 3054, 3071, 3097, 3109, 3131, 3752, 3774, 3822
Zero-point energy: 106.9 kcal/mol
Entropy at 298.15 K (vibrations below 60 cm^-1 counted as 60): 411.4 J/(mol K)
Rotational constants (GHz): 3.001, 0.844, 0.803

20
C5H11FO3
H 0.12 -1.73 0.01
C 1.37 -0.00 -0.19
O -2.08 -0.84 1.06
H 3.23 -0.19 -1.27
H 1.80 -0.76 -2.16
H -0.15 1.90 0.99
C 0.00 -0.65 -0.11
H 1.27 1.04 -0.50
H -1.43 -0.95 -1.37
H -1.57 1.63 2.00
H -1.62 1.37 -0.79
H -2.72 -0.22 0.70
H 1.85 -0.01 0.79
F 2.52 -2.00 -0.75
C -1.09 1.35 1.07
O -1.99 1.71 0.03
C -0.83 -0.15 1.07
C 2.27 -0.70 -1.19
O -0.66 -0.38 -1.35
H -0.31 -0.42 1.99